Enthalpies of isomers, calculated (isolated molecules, 298.15 K)

**C15H26N2OS2 (±0.9 kcal/mol)**

isomer                                                         enthalpy above the lowest of these (kcal/mol)
C[C@@H](c1ccc(NN)s1)[C@@H](CO)[C@@H](S)C1CCCCC1                19.4
C[C@@H]1[C@@H]2CNO[C@@H]2S[C@H]1CS[C@@H]1C[C@@H]2CNCCC[C@H]21  51.8
O=C(C[C@@H]1CCCNCS1)[C@]12CCCC[C@@H]1SCNC2                     0.0
CCO[C@@H](CN(C)[C@H]1CCCCCN1)Sc1ccsc1                          23.8

**C15H21N5O2S (±0.3 kcal/mol)**

isomer                                               enthalpy above the lowest of these (kcal/mol)
CC(=O)N[C@@H]1C[C@@]2(C(=O)Nc3cccnn3)CCSCC[C@H]2N1   2.0
CC(=O)N[C@@H]1C[C@]2(C(=O)Nc3cccnn3)CCSCC[C@H]2N1    3.1
CC(=O)N[C@@H]1C[C@]2(C(=O)Nc3cccnn3)CCSCC[C@@H]2N1   7.1
CC(=O)N[C@@H]1C[C@@]2(C(=O)Nc3cccnn3)CCSCC[C@@H]2N1  0.0

**C14H12O (±0.7 kcal/mol)**

isomer                  enthalpy above the lowest of these (kcal/mol)
O=C(Cc1ccccc1)c1ccccc1  0.0
C=Cc1cccc(Oc2ccccc2)c1  20.3

**C11H6FN (±0.6 kcal/mol)**

isomer                enthalpy above the lowest of these (kcal/mol)
N#Cc1cccc2ccc(F)cc12  0.0
C#Cc1ccc2ccc(F)cc2n1  38.6